# Bond strengths, computed (isolated molecules, 298.15 K, some bonds left out, from a machine-learned potential, ±2 kJ/mol)

## C=CC(O)CC(=O)CCCO

bond: radicals formed; bond dissociation enthalpy (kJ/mol)
C-H: [CH]=CC(O)CC(=O)CCCO + [H]; 464
C-H: C=[C]C(O)CC(=O)CCCO + [H]; 459
O-H: C=CC([O])CC(=O)CCCO + [H]; 457
O-H: C=CC(O)CC(=O)CCC[O] + [H]; 438
C-H: C=CC(O)CC(=O)C[CH]CO + [H]; 420
C-H: C=CC(O)CC(=O)CC[CH]O + [H]; 405
C-C: [CH]=C + O=C(C[CH]O)CCCO; 402
C-H: C=CC(O)[CH]C(=O)CCCO + [H]; 399
C-O: [CH2]CCC(=O)CC(O)C=C + [OH]; 398
C-H: C=CC(O)CC(=O)[CH]CCO + [H]; 383
C-C: [CH2]CC(=O)CC(O)C=C + [CH2]O; 366
C-C: [CH2]C(O)C=C + O=[C]CCCO; 364
C-C: C=CC(O)C[C]=O + [CH2]CCO; 361
C-C: [CH2]C(=O)CC(O)C=C + [CH2]CO; 358
C-O: C=C[CH]CC(=O)CCCO + [OH]; 351
C-H: C=C[C](O)CC(=O)CCCO + [H]; 335
C-C: C=C[CH]O + [CH2]C(=O)CCCO; 285

## C=CCCC(C#N)CC#N

C-C: [CH2]C(C#N)CCC=C + [C]#N; 505
C-C: C=CCC[CH]CC#N + [C]#N; 498
C-H: [CH]=CCCC(C#N)CC#N + [H]; 467
C-H: C=[C]CCC(C#N)CC#N + [H]; 453
C-C: [CH]=C + [CH2]CC(C#N)CC#N; 425
C-H: C=CC[CH]C(C#N)CC#N + [H]; 422
C-H: C=CCCC(C#N)[CH]C#N + [H]; 395
C-H: C=CCC[C](C#N)CC#N + [H]; 384
C-H: C=C[CH]CC(C#N)CC#N + [H]; 364
C-C: [CH2]CC=C + N#C[CH]CC#N; 357
C-C: [CH2]C=C + [CH2]C(C#N)CC#N; 326
C-C: C=CCC[CH]C#N + [CH2]C#N; 310

## CC(C)(C)CC(=O)NCCN

N-H: CC(C)(C)CC(=O)[N]CCN + [H]; 453
C-H: [CH2]C(C)(C)CC(=O)NCCN + [H]; 428
N-H: CC(C)(C)CC(=O)NCC[NH] + [H]; 419
C-N: CC(C)(C)CC([NH])=O + [CH2]CN; 410
C-N: CC(C)(C)C[C]=O + [NH]CCN; 404
C-H: CC(C)(C)[CH]C(=O)NCCN + [H]; 398
C-H: CC(C)(C)CC(=O)N[CH]CN + [H]; 389
C-H: CC(C)(C)CC(=O)NC[CH]N + [H]; 386
C-N: [CH2]CNC(=O)CC(C)(C)C + [NH2]; 368
C-C: [CH2]C(C)(C)C + NCCN[C]=O; 367
C-C: [CH3] + C[C](C)CC(=O)NCCN; 363
C-C: C[C](C)C + [CH2]C(=O)NCCN; 348
C-C: [CH2]NC(=O)CC(C)(C)C + [CH2]N; 325

## CS(=O)CN=Cc1ccc(C#N)cc1

C-C: CS(=O)CN=Cc1cc[c]cc1 + [C]#N; 558
C-H: CS(=O)CN=Cc1c[c]c(C#N)cc1 + [H]; 479
C-H: CS(=O)CN=Cc1[c]cc(C#N)cc1 + [H]; 477
C-C: [CH]=NCS(C)=O + N#Cc1cc[c]cc1; 457
C-H: [CH2]S(=O)CN=Cc1ccc(C#N)cc1 + [H]; 426
C-H: CS(=O)CN=[C]c1ccc(C#N)cc1 + [H]; 414
C-H: CS(=O)[CH]N=Cc1ccc(C#N)cc1 + [H]; 359
C-N: [CH2]S(C)=O + [N]=Cc1ccc(C#N)cc1; 330
C-S: [CH3] + N#Cc1ccc(C=NC[S]=O)cc1; 236
C-S: C[S]=O + [CH2]N=Cc1ccc(C#N)cc1; 160

## CC(=O)Nc1[nH]nnc1C(=O)Nc1cccc2nnccc12

C-N: CC([NH])=O + O=C(Nc1cccc2nnccc12)c1[c][nH]nn1; 538
C-C: CC(=O)Nc1[c]nn[nH]1 + O=[C]Nc1cccc2nnccc12; 505
C-H: CC(=O)Nc1[nH]nnc1C(=O)Nc1cc[c]c2nnccc12 + [H]; 486
C-H: CC(=O)Nc1[nH]nnc1C(=O)Nc1[c]ccc2nnccc12 + [H]; 475
C-H: CC(=O)Nc1[nH]nnc1C(=O)Nc1c[c]cc2nnccc12 + [H]; 472
C-H: CC(=O)Nc1[nH]nnc1C(=O)Nc1cccc2nn[c]cc12 + [H]; 464
C-H: CC(=O)Nc1[nH]nnc1C(=O)Nc1cccc2nnc[c]c12 + [H]; 459
N-H: CC(=O)NC1=C(C(=O)Nc2cccc3nnccc23)N=N[N]1 + [H]; 443
N-H: CC(=O)[N]c1[nH]nnc1C(=O)Nc1cccc2nnccc12 + [H]; 436
C-H: [CH2]C(=O)Nc1[nH]nnc1C(=O)Nc1cccc2nnccc12 + [H]; 410
N-H: CC(=O)Nc1[nH]nnc1C(=O)[N]c1cccc2nnccc12 + [H]; 402
C-C: [CH3] + O=[C]Nc1[nH]nnc1C(=O)Nc1cccc2nnccc12; 391
C-N: C[C]=O + [NH]c1[nH]nnc1C(=O)Nc1cccc2nnccc12; 368
C-N: CC(=O)Nc1[nH]nnc1[C]=O + [NH]c1cccc2nnccc12; 363

## NC1CCC(C(=O)O)CC1

O-H: NC1CCC(C([O])=O)CC1 + [H]; 457
C-O: NC1CCC([C]=O)CC1 + [OH]; 457
N-H: [NH]C1CCC(C(=O)O)CC1 + [H]; 422
C-H: NC1C[CH]C(C(=O)O)CC1 + [H]; 421
C-H: NC1[CH]CC(C(=O)O)CC1 + [H]; 418
C-C: NC1CC[CH]CC1 + O=[C]O; 385
C-H: N[C]1CCC(C(=O)O)CC1 + [H]; 382
C-H: NC1CC[C](C(=O)O)CC1 + [H]; 381
C-N: [NH2] + O=C(O)C1CC[CH]CC1; 364

## O=[N+]([O-])c1ccc(C2CC2)nc1

C-H: O=[N+]([O-])c1[c]cc(C2CC2)nc1 + [H]; 482
C-H: O=[N+]([O-])c1c[c]c(C2CC2)nc1 + [H]; 475
C-C: O=[N+]([O-])c1cc[c]nc1 + [CH]1CC1; 473
C-H: O=[N+]([O-])c1ccc(C2[CH]C2)nc1 + [H]; 457
C-H: O=[N+]([O-])c1[c]nc(C2CC2)cc1 + [H]; 456
C-H: O=[N+]([O-])c1ccc([C]2CC2)nc1 + [H]; 421
C-N: O=[N+][O-] + [c]1ccc(C2CC2)nc1; 307

## NNC1(F)CCNC1C=NO

C-F: NN[C]1CCNC1C=NO + [F]; 479
C-H: NNC1(F)CCNC1[C]=NO + [H]; 445
C-H: NNC1(F)[CH]CNC1C=NO + [H]; 416
N-H: NNC1(F)CC[N]C1C=NO + [H]; 392
C-H: NNC1(F)C[CH]NC1C=NO + [H]; 385
C-C: NNC1(F)[CH]NCC1 + [CH]=NO; 368
N-H: [NH]NC1(F)CCNC1C=NO + [H]; 357
O-H: NNC1(F)CCNC1C=N[O] + [H]; 352
N-H: N[N]C1(F)CCNC1C=NO + [H]; 346
C-N: [NH]N + ON=CC1NCC[C]1F; 322
C-H: NNC1(F)CCN[C]1C=NO + [H]; 318
N-N: [NH2] + [NH]C1(F)CCNC1C=NO; 287
N-O: [N]=CC1NCCC1(F)NN + [OH]; 260